Tautomeric equilibria, calculated (isolated molecules, 298.15 K, machine-learned potential, ±0.4 kcal/mol)

tautomer A: tautomer B; ΔH (A to B) (kcal/mol); ΔG (A to B) (kcal/mol)
O=[N+]([O-])C1CCCC1O: [O-][N+](O)=C1CCCC1O; 8.6; 8.9